Geometry (computed, isolated molecules, Å, at the energy minimum)

**NCc1c(NO)cccc1NCOc1ccc2c(c1)NCC2, C16H20N4O2**

Rotational constants (GHz): 0.407, 0.224, 0.176

42
C16H20N4O2
H 2.918 -0.030 -2.181
H -1.107 -2.227 1.744
H 0.282 -2.437 -2.886
C 3.625 0.834 -0.355
C -0.743 -0.047 -2.293
O 0.410 -0.370 -2.976
H -4.057 -0.766 -2.209
N 2.491 0.058 3.088
H 3.715 0.915 4.233
H 4.318 1.493 -0.860
C -1.805 1.124 -0.519
C -1.957 -0.626 -2.653
C -3.112 -0.320 -1.930
H 0.313 1.268 -0.968
H -4.224 0.231 0.893
H 1.517 0.065 3.359
C 2.603 0.061 1.668
C 3.507 0.902 1.027
H 1.894 -1.715 -3.099
N -1.930 1.888 0.653
H -3.600 3.123 0.204
H -1.303 2.676 0.715
C 0.952 -1.639 -2.564
H 1.190 -2.841 1.310
C -3.032 0.554 -0.862
H -1.990 -1.301 -3.497
C -3.359 2.221 0.776
C 2.849 -0.036 -1.104
C -4.059 1.009 0.144
H 1.054 -1.798 2.707
C -0.649 0.850 -1.231
C 0.909 -1.833 1.626
N 1.139 -1.783 -1.160
N -0.489 -1.626 1.215
H -0.777 -0.668 1.374
H 0.276 -1.970 -0.657
C 1.945 -0.884 -0.458
H 4.085 1.606 1.602
O 3.023 1.249 3.659
H -3.631 2.379 1.816
H -5.021 1.268 -0.293
C 1.830 -0.855 0.943

**NCc1c(OC(F)(F)F)cccc1C(=O)N[C@H]1CCCNC1, C14H18F3N3O2**

Rotational constants (GHz): 0.769, 0.107, 0.100

40
C14H18F3N3O2
H 2.513 -2.722 1.367
N 1.619 -0.167 4.213
O -1.339 -0.620 0.932
C 1.216 -1.097 1.931
C 2.552 -1.821 1.980
C -0.142 -0.652 -3.591
C 0.076 -0.916 -2.248
H 3.325 -1.169 1.556
H 1.634 -0.507 -0.072
H 1.972 0.845 2.438
C 1.243 0.135 2.841
F -1.755 2.883 -5.254
F -3.401 1.504 -5.167
C -0.387 -0.507 0.172
O -2.476 2.194 -3.259
H 0.712 -1.739 -1.952
H 0.422 -1.763 2.278
H 3.670 -0.214 3.965
H 0.335 -1.255 -4.349
C -1.604 1.140 -2.988
F -3.651 3.522 -4.467
C -2.807 2.510 -4.524
C -0.989 0.381 -3.974
H -2.218 2.775 -0.983
C -2.114 1.765 -0.595
H 3.903 -2.616 3.470
C 2.915 -2.154 3.424
C 2.879 -0.896 4.288
H 0.883 -0.703 4.657
N -3.432 1.281 -0.201
N 0.890 -0.736 0.564
C -1.408 0.909 -1.625
H -3.326 0.354 0.194
H 3.074 -1.141 5.332
H -4.034 1.208 -1.011
H -1.157 0.576 -5.020
H 0.267 0.616 2.831
H 2.200 -2.881 3.818
H -1.501 1.822 0.302
C -0.558 -0.146 -1.273

**NCc1c2c(cc3cncnc13)CCCC2, C13H15N3**

Rotational constants (GHz): 0.925, 0.426, 0.302

31
C13H15N3
C -0.201 1.192 -1.635
C 2.868 -1.006 -1.393
H 3.277 -0.210 0.555
N -0.635 -0.448 3.081
C 1.463 -1.368 0.636
H -4.754 1.728 0.726
H 3.523 -1.946 0.448
H 2.685 1.121 -1.493
C -3.801 1.600 0.230
H 1.166 -2.391 0.385
H -1.082 0.457 3.165
H -0.903 -0.972 3.905
N -2.965 0.747 0.765
C -0.804 -0.316 0.659
H 2.392 -1.889 -1.828
C 2.096 0.245 -1.782
H 1.962 0.305 -2.863
C -1.455 1.340 -1.017
H -2.239 -1.253 1.904
C -1.158 -1.118 1.882
N -3.621 2.356 -0.888
C 0.439 -0.420 0.053
C 2.876 -1.131 0.122
H -0.695 -2.103 1.820
C 0.743 0.339 -1.115
H 0.021 1.768 -2.527
H 1.431 -1.288 1.722
H -2.287 2.807 -2.377
C -1.760 0.593 0.139
H 3.881 -0.955 -1.792
C -2.462 2.215 -1.485

**NCc1c[nH]c(/C=N/O)c1NC(=O)c1ccn[nH]1, C10H12N6O2**

Rotational constants (GHz): 0.553, 0.276, 0.190

30
C10H12N6O2
H 0.748 2.994 0.336
H -4.290 -3.219 2.508
C -0.194 -0.626 -1.392
N 1.346 -1.428 -4.556
H 1.147 3.196 2.038
C 1.030 2.455 1.243
H -2.091 -2.018 0.343
H 1.222 0.382 -0.310
C -0.879 1.536 2.714
C 2.101 -0.390 -2.687
N -3.061 -1.862 2.168
H -0.931 2.247 3.520
N 0.389 -1.368 -3.628
H -2.454 0.236 3.292
N 0.283 -0.002 -0.292
H 2.605 1.256 1.767
C -1.479 -0.271 1.517
H -0.527 -1.748 -3.794
C -2.230 -1.481 1.271
C -0.047 1.495 1.620
N -1.737 0.484 2.635
H 3.318 -0.747 -4.535
O -3.711 -3.035 1.766
H 2.997 2.374 0.651
C -0.427 0.350 0.862
C 2.395 -0.833 -3.987
O -1.330 -1.064 -1.515
N 2.273 1.726 0.934
H 2.752 0.118 -1.997
C 0.782 -0.758 -2.491

**NCc1c[nH]c(/C=N\O)c1NC(=O)c1ccn[nH]1, C10H12N6O2**

Rotational constants (GHz): 0.659, 0.259, 0.192

30
C10H12N6O2
N -2.018 -4.486 -1.049
H 1.398 3.931 -0.208
H 2.099 -1.136 1.564
O 4.054 1.304 2.328
H -0.998 3.416 -1.402
H 3.012 2.520 1.136
C -2.506 -2.310 -0.636
H -2.997 2.024 -1.072
C 0.567 0.759 0.153
N 3.546 -0.019 2.321
C 0.016 -1.614 -0.246
C 1.259 2.884 -0.002
H 4.827 1.213 2.887
O 1.151 -2.070 -0.231
H -2.306 2.359 0.363
H -0.002 -4.229 -0.795
C 0.242 2.034 -0.375
C 1.771 0.866 0.842
C -1.138 -2.488 -0.537
H -4.017 -3.893 -1.122
N -0.908 -3.792 -0.790
N -2.177 1.851 -0.503
C 2.487 -0.130 1.602
H -1.270 -0.029 -0.147
H -3.063 -1.401 -0.497
C -0.970 2.344 -1.189
H -0.917 1.825 -2.148
N 2.169 2.178 0.712
C -2.999 -3.587 -0.956
N -0.310 -0.323 -0.002

**NCc1c[nH]nc1CS[C@]1(C#C[C@H]2C[C@H]3CC[C@@H]3N2)CCCN1, C17H25N5S**

Rotational constants (GHz): 0.345, 0.170, 0.141

48
C17H25N5S
C -0.047 -1.079 -0.384
H 2.169 -1.870 -1.498
H -1.069 1.233 1.520
H 2.156 0.101 2.954
C 1.620 1.057 3.035
N 0.616 1.693 -2.270
H 0.033 0.040 -4.083
H 1.045 1.283 6.060
C -3.008 1.568 -1.458
C 0.430 -4.033 -2.494
C 1.434 -3.069 -3.158
H -2.710 -0.096 -0.333
N -0.039 -3.306 -1.304
C 0.054 -1.891 -1.589
N 0.481 2.606 -1.293
H -3.361 1.077 -2.372
C 1.411 0.880 5.120
H -1.050 3.414 -0.068
N -3.239 0.766 -0.250
H 0.044 -1.120 3.076
C 0.430 0.843 3.919
H 1.907 -0.074 5.292
H -0.102 1.799 3.946
C -0.212 0.581 1.694
C -0.620 1.237 -2.464
H -0.960 -3.583 -0.992
C -1.553 1.865 -1.607
C -0.393 -0.122 3.093
H -0.383 -4.265 -3.185
C 1.414 -1.812 -2.282
C -0.137 -0.358 0.582
H 1.940 2.846 4.278
H 0.893 -4.967 -2.180
H 1.631 1.190 0.984
C -0.791 2.739 -0.865
H -1.450 -0.198 3.338
H 3.366 1.767 4.308
H -3.570 2.497 -1.356
H 2.433 -3.496 -3.214
S -1.338 -1.445 -2.755
C -0.853 0.161 -3.464
C 2.284 1.815 4.210
H -4.216 0.504 -0.196
H 1.113 -2.835 -4.171
H 1.292 3.080 -0.944
H -1.689 0.406 -4.120
H 1.559 -0.880 -2.821
N 1.039 1.451 1.763